Conformers (computed, gas phase, atoms numbered as in the SMILES, hydrogens last, from a machine-learned potential, ±0.4 kJ/mol)

CO[C@](O)(CCN)c1ccccc1

conformer: shape, energy above the lowest (kJ/mol)
1: C1-O2-C3-O4 -56°; O2-C3-O4-H17 -79°; O2-C3-C5-C6 58°; C3-C5-C6-N7 64°; C5-C6-N7-H22 -168°; hydrogen bond O4-H···N7 1.88 Å, 0.00
2: C1-O2-C3-O4 -59°; O2-C3-O4-H17 -77°; O2-C3-C5-C6 47°; C3-C5-C6-N7 45°; C5-C6-N7-H22 -97°; hydrogen bond O4-H···N7 1.91 Å, 6.68
3: C1-O2-C3-O4 57°; O2-C3-O4-H17 -150°; O2-C3-C5-C6 -178°; C3-C5-C6-N7 -67°; C5-C6-N7-H22 -77°; hydrogen bond O4-H···N7 1.87 Å, 18.04
4: C1-O2-C3-O4 -54°; O2-C3-O4-H17 -69°; O2-C3-C5-C6 -60°; C3-C5-C6-N7 76°; C5-C6-N7-H22 -176°; hydrogen bond N7-H···O2 2.18 Å, 22.26
5: C1-O2-C3-O4 -59°; O2-C3-O4-H17 -65°; O2-C3-C5-C6 57°; C3-C5-C6-N7 -77°; C5-C6-N7-H22 -70°; hydrogen bond N7-H···O2 2.19 Å, 23.10

COc1cc(CCc2ccccc2)c(C(N)=O)cc1C(C)=O

1: C1-O2-C3-C4 5°; C4-C5-C6-C7 -94°; C5-C6-C7-C8 59°; C6-C7-C8-C9 77°; C5-C14-C15-N16 -148°, 0.00
2: C1-O2-C3-C4 -1°; C4-C5-C6-C7 88°; C5-C6-C7-C8 175°; C6-C7-C8-C9 97°; C5-C14-C15-N16 -148°, 2.51
3: C1-O2-C3-C4 -1°; C4-C5-C6-C7 -107°; C5-C6-C7-C8 -174°; C6-C7-C8-C9 -106°; C5-C14-C15-N16 -149°, 4.69
4: C1-O2-C3-C4 2°; C4-C5-C6-C7 -13°; C5-C6-C7-C8 -60°; C6-C7-C8-C9 142°; C5-C14-C15-N16 -149°, 10.80

CC(=O)NCOC(=O)CCc1ccccc1

1: C1-C2-N4-C5 -174°; C2-N4-C5-O6 84°; N4-C5-O6-C7 66°; C5-O6-C7-O8 1°; O6-C7-C9-C10 44°, 0.00
2: C1-C2-N4-C5 -9°; C2-N4-C5-O6 -75°; N4-C5-O6-C7 -69°; C5-O6-C7-O8 0°; O6-C7-C9-C10 -111°, 7.50
3: C1-C2-N4-C5 173°; C2-N4-C5-O6 -90°; N4-C5-O6-C7 -69°; C5-O6-C7-O8 2°; O6-C7-C9-C10 137°, 9.12
4: C1-C2-N4-C5 174°; C2-N4-C5-O6 -90°; N4-C5-O6-C7 -69°; C5-O6-C7-O8 4°; O6-C7-C9-C10 54°, 10.92
5: C1-C2-N4-C5 176°; C2-N4-C5-O6 -92°; N4-C5-O6-C7 -68°; C5-O6-C7-O8 0°; O6-C7-C9-C10 -93°, 12.23